## Calculated conformers (isolated molecules, atoms numbered as in the SMILES, hydrogens last, ±0.1 kcal/mol)

### O=S(=O)(N[C@@H]1CC[C@@H]2CCC[C@H]21)[C@@]12CC[C@@H]1CCCS2

conformer	shape	ΔE (kcal/mol)
1	O1-S2-N4-C5 -144°; S2-N4-C5-C6 -155°; O1-S2-C13-C14 -41°; S2 on C13 axial; C14 on C13 axial; C15 on C16 axial	0.00
2	O1-S2-N4-C5 138°; S2-N4-C5-C6 -68°; O1-S2-C13-C14 -66°; S2 on C13 axial; C14 on C13 axial; C15 on C16 axial	1.33
3	O1-S2-N4-C5 -97°; S2-N4-C5-C6 -174°; O1-S2-C13-C14 62°; S2 on C13 axial; C14 on C13 axial; C15 on C16 axial	1.99
4	O1-S2-N4-C5 -178°; S2-N4-C5-C6 -74°; O1-S2-C13-C14 -170°	2.86

### O=CC[C@@H](C=O)C[C@@H]1CO1

conformer	shape	ΔE (kcal/mol)
1	O1-C2-C3-C4 6°; C2-C3-C4-C5 70°; C3-C4-C5-O6 15°; C3-C4-C7-C8 -55°; C4-C7-C8-C9 151°	0.00
2	O1-C2-C3-C4 24°; C2-C3-C4-C5 -50°; C3-C4-C5-O6 145°; C3-C4-C7-C8 -56°; C4-C7-C8-C9 145°	0.07
3	O1-C2-C3-C4 2°; C2-C3-C4-C5 72°; C3-C4-C5-O6 131°; C3-C4-C7-C8 -54°; C4-C7-C8-C9 147°	0.18
4	O1-C2-C3-C4 9°; C2-C3-C4-C5 67°; C3-C4-C5-O6 16°; C3-C4-C7-C8 173°; C4-C7-C8-C9 146°	0.53
5	O1-C2-C3-C4 -3°; C2-C3-C4-C5 -66°; C3-C4-C5-O6 -16°; C3-C4-C7-C8 54°; C4-C7-C8-C9 131°	0.77

### C=C[C@@H](S/C=C/C1CC1)[C@H]1CO1

conformer	shape	ΔE (kcal/mol)
1	C1-C2-C3-S4 118°; C2-C3-S4-C5 -177°; C3-S4-C5-C6 136°; C5-C6-C7-C8 147°; C2-C3-C10-C11 89°	0.00
2	C1-C2-C3-S4 115°; C2-C3-S4-C5 -64°; C3-S4-C5-C6 130°; C5-C6-C7-C8 146°; C2-C3-C10-C11 90°	0.44
3	C1-C2-C3-S4 -126°; C2-C3-S4-C5 -172°; C3-S4-C5-C6 -142°; C5-C6-C7-C8 -27°; C2-C3-C10-C11 88°	0.88
4	C1-C2-C3-S4 116°; C2-C3-S4-C5 179°; C3-S4-C5-C6 139°; C5-C6-C7-C8 25°; C2-C3-C10-C11 87°	0.92
5	C1-C2-C3-S4 -121°; C2-C3-S4-C5 -164°; C3-S4-C5-C6 142°; C5-C6-C7-C8 95°; C2-C3-C10-C11 89°	0.97

### C=C[C@@H](S/C=C\C1CC1)[C@H]1CO1

conformer	shape	ΔE (kcal/mol)
1	C1-C2-C3-S4 118°; C2-C3-S4-C5 -175°; C3-S4-C5-C6 158°; C5-C6-C7-C8 -150°; C2-C3-C10-C11 87°	0.00
2	C1-C2-C3-S4 10°; C2-C3-S4-C5 65°; C3-S4-C5-C6 169°; C5-C6-C7-C8 154°; C2-C3-C10-C11 -29°	1.31
3	C1-C2-C3-S4 119°; C2-C3-S4-C5 -61°; C3-S4-C5-C6 -171°; C5-C6-C7-C8 59°; C2-C3-C10-C11 91°	1.47
4	C1-C2-C3-S4 -2°; C2-C3-S4-C5 -73°; C3-S4-C5-C6 -180°; C5-C6-C7-C8 -153°; C2-C3-C10-C11 -36°	1.75

### CC(=O)C/C=C/C=C\C=C/CCO

conformer	shape	ΔE (kcal/mol)
1	C1-C2-C4-C5 81°; C2-C4-C5-C6 22°; C5-C6-C7-C8 -179°; C7-C8-C9-C10 179°; C9-C10-C11-C12 98°	0.00
2	C1-C2-C4-C5 -162°; C2-C4-C5-C6 132°; C5-C6-C7-C8 -178°; C7-C8-C9-C10 177°; C9-C10-C11-C12 -82°	0.75
3	C1-C2-C4-C5 165°; C2-C4-C5-C6 -129°; C5-C6-C7-C8 180°; C7-C8-C9-C10 178°; C9-C10-C11-C12 104°	1.02
4	C1-C2-C4-C5 -166°; C2-C4-C5-C6 129°; C5-C6-C7-C8 -180°; C7-C8-C9-C10 -180°; C9-C10-C11-C12 102°	1.06

### CC(=O)C/C=C/C=C\C=C\CCO

conformer	shape	ΔE (kcal/mol)
1	C1-C2-C4-C5 -82°; C2-C4-C5-C6 114°; C5-C6-C7-C8 -179°; C7-C8-C9-C10 179°; C9-C10-C11-C12 114°	0.00
2	C1-C2-C4-C5 64°; C2-C4-C5-C6 105°; C5-C6-C7-C8 -180°; C7-C8-C9-C10 180°; C9-C10-C11-C12 -121°	0.42
3	C1-C2-C4-C5 79°; C2-C4-C5-C6 22°; C5-C6-C7-C8 -180°; C7-C8-C9-C10 180°; C9-C10-C11-C12 119°	0.63
4	C1-C2-C4-C5 -80°; C2-C4-C5-C6 -21°; C5-C6-C7-C8 180°; C7-C8-C9-C10 180°; C9-C10-C11-C12 -109°	0.88
5	C1-C2-C4-C5 -166°; C2-C4-C5-C6 128°; C5-C6-C7-C8 179°; C7-C8-C9-C10 -179°; C9-C10-C11-C12 1°	0.92